Reaction energies, computed (gas phase, 298.15 K, machine-learned potential, ±2 kJ/mol)

reaction: type | ΔH (kJ/mol) | Gibbs energy of reaction (kJ/mol)
N#CCC#CCC(N)=O + ClCl → N#CC(Cl)C#CCC(N)=O + Cl: chlorination of a saturated carbon | -83 | -81
N#CCC#CCC(N)=O + O → NC(=O)CC#CCC(N)=O: addition of water to the C≡N bond | -95 | -46
N#CCC#CCC(N)=O + O → N + N#CCC#CCC(=O)O: hydrolysis of the C(=O)-N bond | 15 | 16
N#CCC#CCC(N)=O + C → CC#CCC#N + CC(N)=O: exchange of groups with methane | 9 | -7
N#CCC#CCC(N)=O + C → C#CCC#N + CCC(N)=O: exchange of groups with methane | 30 | 20
N#CCC#CCC(N)=O + ClCl → N#CCC#CC(Cl)C(N)=O + Cl: chlorination of a saturated carbon | -93 | -91
N#CCC#CCC(N)=O + [H][H] → N#CCC=CCC(N)=O: hydrogenation of the C#C bond to C=C | -176 | -134
N#CCC#CCF + C → CC#CCC#N + CF: exchange of groups with methane | 1 | -6
N#CCC#CCF + ClCl → N#CCC#CC(F)Cl + Cl: chlorination of a saturated carbon | -114 | -111
N#CCC#CCF + [H][H] → N#CCC=CCF: hydrogenation of the C#C bond to C=C | -194 | -153
N#CCC#CCF + ClCl → N#CC(Cl)C#CCF + Cl: chlorination of a saturated carbon | -84 | -82
N#CCC#CCF + O → NC(=O)CC#CCF: addition of water to the C≡N bond | -94 | -47
N#CCC#CCF + C → CC#CCF + CC#N: exchange of groups with methane | -18 | -24
N#CCC#CCO + ClCl → N#CC(Cl)C#CCO + Cl: chlorination of a saturated carbon | -84 | -83
N#CCC#CCO + C → CC#CCO + CC#N: exchange of groups with methane | -15 | -21
N#CCC#CCO + C → CC#CCC#N + CO: exchange of groups with methane | 8 | -1
N#CCC#CCO + [H][H] → N#CCC=CCO: hydrogenation of the C#C bond to C=C | -187 | -147
N#CCC#CCO + O → NC(=O)CC#CCO: addition of water to the C≡N bond | -92 | -45
N#CCC#CCO + ClCl → N#CCC#CC(O)Cl + Cl: chlorination of a saturated carbon | -124 | -121
N#CCC#CCO → N#CCC#CC=O + [H][H]: loss of hydrogen from the alcohol | 82 | 46
NC#CCCCO → C=CCC#CN + O: loss of water | 40 | -7
NC#CCCCO + C → C#CN + CCCCO: exchange of groups with methane | 28 | 22
NC#CCCCO + ClCl → NC#CC(Cl)CCO + Cl: chlorination of a saturated carbon | -120 | -118
NC#CCCCO + C → CCC#CN + CCO: exchange of groups with methane | 16 | 5
NC#CCCCO + [H][H] → NC=CCCCO: hydrogenation of the C#C bond to C=C | -191 | -147
NC#CCCCO + ClCl → NC#CCC(Cl)CO + Cl: chlorination of a saturated carbon | -134 | -131
NC#CCCCO → NC#CCCC=O + [H][H]: loss of hydrogen from the alcohol | 73 | 34
NC#CCCl + C → C#CN + CCCl: exchange of groups with methane | 11 | 7
NC#CCCl + C → CC#CN + CCl: exchange of groups with methane | 8 | 1
NC#CCCl + [H][H] → NC=CCCl: hydrogenation of the C#C bond to C=C | -200 | -159
NC#CCCl + O → NC#CCO + Cl: exchange of chlorine for hydroxyl | 22 | 24
NCC#CC1CO1 + C → C#CC1CO1 + CCN: exchange of groups with methane | 25 | 20
NCC#CC1CO1 + O → NCC#CC(O)CO: opening of the epoxide with water | -96 | -51
NCC#CC1CO1 + [H][H] → NCC=CC1CO1: hydrogenation of the C#C bond to C=C | -176 | -136
NCC#CC1CO1 + ClCl → NC(Cl)C#CC1CO1 + Cl: chlorination of a saturated carbon | -129 | -126
NCC#CC1CO1 + C → C#CCN + CC1CO1: exchange of groups with methane | 12 | 7
NCC#CC1CO1 + ClCl → NCC#CC1(Cl)CO1 + Cl: chlorination of a saturated carbon | -119 | -116
NCC#CCCl + C → CC#CCN + CCl: exchange of groups with methane | 1 | -5
NCC#CCCl + ClCl → NCC#CC(Cl)Cl + Cl: chlorination of a saturated carbon | -100 | -98
NCC#CCCl + [H][H] → NCC=CCCl: hydrogenation of the C#C bond to C=C | -178 | -138
NCC#CCCl + ClCl → NC(Cl)C#CCCl + Cl: chlorination of a saturated carbon | -128 | -125
NCC#CCCl + O → NCC#CCO + Cl: exchange of chlorine for hydroxyl | 21 | 23
NCC#CCCl + C → C#CCCl + CCN: exchange of groups with methane | 25 | 21